A distorted molecule: calculated forces (nN, ±0.014) and positions (pm); atoms in the order of the SMILES, hydrogens last

C#CCNC(=S)Nc1ccccc1

Energy above the relaxed shape: 47 zJ

atom	Fx (nN)	Fy (nN)	Fz (nN)	x (pm)	y (pm)	z (pm)
C1	-0.004	-0.125	-0.056	289.9	-299.4	-77.7
C2	0.007	0.143	0.066	294.6	-190.3	-27.0
C3	-0.004	0.018	-0.032	298.4	-58.0	34.9
N4	0.055	-0.024	0.006	167.1	3.3	25.7
C5	-0.018	-0.005	0.012	144.6	129.0	67.6
S6	-0.009	0.015	0.000	264.4	227.6	127.8
N7	0.056	-0.026	-0.045	15.8	174.0	59.0
C8	-0.334	-0.252	-0.212	-98.3	101.9	17.6
C9	-1.369	-1.520	-1.867	-101.8	36.6	-105.7
C10	0.209	5.318	9.942	-216.5	-36.3	-151.8
C11	1.249	-0.734	-2.349	-328.6	-33.9	-62.2
C12	0.403	-0.020	-0.337	-325.9	33.8	59.2
C13	-0.042	-0.012	0.042	-211.0	100.6	99.6
H14	-0.003	-0.001	0.001	287.2	-395.6	-122.4
H15	-0.023	-0.023	0.017	371.1	5.8	-15.4
H16	0.003	0.000	0.002	329.8	-65.5	139.1
H17	-0.018	-0.001	-0.010	89.3	-56.4	2.9
H18	-0.012	-0.007	-0.023	2.0	261.5	106.7
H19	0.192	0.152	0.114	-16.3	41.8	-171.7
H20	-0.098	-2.852	-5.379	-218.2	-83.0	-239.6
H21	-0.214	0.008	0.175	-417.6	-86.8	-93.0
H22	-0.028	-0.042	-0.062	-412.7	33.6	123.5
H23	0.001	-0.009	-0.008	-207.7	151.6	195.0

Bond to hydrogen, length, relaxed length, force on H away from its neighbour:
C1–H14 106.1 106.1 0.001
C3–H15 109.0 109.0 -0.037
C3–H16 109.1 109.1 0.003
N4–H17 100.7 100.7 0.017
N7–H18 100.6 100.6 -0.015
C9–H19 108.1 108.1 0.090
C10–H20 99.5 108.1 6.089
C11–H21 108.0 108.0 0.123
C12–H22 108.0 108.0 -0.014
C13–H23 108.2 108.2 -0.011